# Isomers of C5H5N3O3 (calculated, gas phase, 298.15 K, machine-learned potential, ±0.9 kJ/mol)

isomer	ΔH relative to the lowest isomer listed (kJ/mol)
N#C/C=N\OC(=O)CC(N)=O	0
N#C/C=N/OC(=O)CC(N)=O	2